## Computed bond dissociation enthalpy by substituent (isolated molecules, 298.15 K, ±0.6 kcal/mol)

substituent: molecule; product; bond dissociation enthalpy (kcal/mol)
- carbamoyl: CS(=O)(=O)c1cccc(CCC(N)=O)c1; [CH2]c1cccc(S(C)(=O)=O)c1 + [CH2]C(N)=O; 76.3
- chloro: CS(=O)(=O)c1cccc(CCCl)c1; [CH2]c1cccc(S(C)(=O)=O)c1 + [CH2]Cl; 76.9
- mercapto: CS(=O)(=O)c1cccc(CCS)c1; [CH2]c1cccc(S(C)(=O)=O)c1 + [CH2]S; 72.3
- hydroxymethyl: CS(=O)(=O)c1cccc(CCCO)c1; [CH2]c1cccc(S(C)(=O)=O)c1 + [CH2]CO; 79.4
- ethyl: CCCCc1cccc(S(C)(=O)=O)c1; [CH2]CC + [CH2]c1cccc(S(C)(=O)=O)c1; 77.8
- methylsulfonyl: CS(=O)(=O)CCc1cccc(S(C)(=O)=O)c1; [CH2]S(C)(=O)=O + [CH2]c1cccc(S(C)(=O)=O)c1; 81.4
- methyl: CCCc1cccc(S(C)(=O)=O)c1; [CH2]C + [CH2]c1cccc(S(C)(=O)=O)c1; 77.5
- dimethylamino: CN(C)CCc1cccc(S(C)(=O)=O)c1; [CH2]N(C)C + [CH2]c1cccc(S(C)(=O)=O)c1; 69.9
- H: CCc1cccc(S(C)(=O)=O)c1; [CH3] + [CH2]c1cccc(S(C)(=O)=O)c1; 78.1
- cyclopropyl: CS(=O)(=O)c1cccc(CCC2CC2)c1; [CH2]c1cccc(S(C)(=O)=O)c1 + [CH2]C1CC1; 75.8
- amino: CS(=O)(=O)c1cccc(CCN)c1; [CH2]c1cccc(S(C)(=O)=O)c1 + [CH2]N; 71.6
- phenyl: CS(=O)(=O)c1cccc(CCc2ccccc2)c1; [CH2]c1cccc(S(C)(=O)=O)c1 + [CH2]c1ccccc1; 68.2
- tert-butyl: CC(C)(C)CCc1cccc(S(C)(=O)=O)c1; [CH2]C(C)(C)C + [CH2]c1cccc(S(C)(=O)=O)c1; 77.9
- methoxy: COCCc1cccc(S(C)(=O)=O)c1; [CH2]OC + [CH2]c1cccc(S(C)(=O)=O)c1; 75.5
- formyl: CS(=O)(=O)c1cccc(CCC=O)c1; [CH2]c1cccc(S(C)(=O)=O)c1 + [CH2]C=O; 71.6
- trifluoromethyl: CS(=O)(=O)c1cccc(CCC(F)(F)F)c1; [CH2]c1cccc(S(C)(=O)=O)c1 + [CH2]C(F)(F)F; 80.9
- aminomethyl: CS(=O)(=O)c1cccc(CCCN)c1; [CH2]c1cccc(S(C)(=O)=O)c1 + [CH2]CN; 79.3
- fluoro: CS(=O)(=O)c1cccc(CCF)c1; [CH2]c1cccc(S(C)(=O)=O)c1 + [CH2]F; 80.1
- carboxy: CS(=O)(=O)c1cccc(CCC(=O)O)c1; [CH2]c1cccc(S(C)(=O)=O)c1 + [CH2]C(=O)O; 74.9
- cyano: CS(=O)(=O)c1cccc(CCC#N)c1; [CH2]c1cccc(S(C)(=O)=O)c1 + [CH2]C#N; 72.0

- H: CCCCBr; [CH2]C + [CH2]CBr; 86.8
- phenyl: BrCCCCc1ccccc1; [CH2]CBr + [CH2]Cc1ccccc1; 88.0
- hydroxymethyl: OCCCCCBr; [CH2]CCO + [CH2]CBr; 87.4
- acetyl: CC(=O)CCCCBr; [CH2]CC(C)=O + [CH2]CBr; 87.7
- ethynyl: C#CCCCCBr; C#CC[CH2] + [CH2]CBr; 88.7
- methyl: CCCCCBr; [CH2]CC + [CH2]CBr; 87.1
- aminomethyl: NCCCCCBr; [CH2]CCN + [CH2]CBr; 86.9
- tert-butyl: CC(C)(C)CCCCBr; [CH2]CC(C)(C)C + [CH2]CBr; 86.7
- dimethylamino: CN(C)CCCCBr; [CH2]CN(C)C + [CH2]CBr; 87.9
- formyl: O=CCCCCBr; [CH2]CC=O + [CH2]CBr; 87.4
- ethyl: CCCCCCBr; [CH2]CCC + [CH2]CBr; 87.1
- methylsulfonyl: CS(=O)(=O)CCCCBr; [CH2]CS(C)(=O)=O + [CH2]CBr; 87.5
- chloro: ClCCCCBr; [CH2]CCl + [CH2]CBr; 87.6
- isopropyl: CC(C)CCCCBr; [CH2]CC(C)C + [CH2]CBr; 87.1
- methoxy: COCCCCBr; [CH2]COC + [CH2]CBr; 88.6
- carboxy: O=C(O)CCCCBr; [CH2]CC(=O)O + [CH2]CBr; 87.8
- hydroxy: OCCCCBr; [CH2]CO + [CH2]CBr; 87.9
- acetoxy: CC(=O)OCCCCBr; [CH2]COC(C)=O + [CH2]CBr; 88.7
- cyclopropyl: BrCCCCC1CC1; [CH2]CBr + [CH2]CC1CC1; 87.2
- carbamoyl: NC(=O)CCCCBr; [CH2]CC(N)=O + [CH2]CBr; 88.1

- tert-butyl: CN(CC1CC1)C(=O)CC(C)(C)C; [CH3] + CC(C)(C)CC(=O)[N]CC1CC1; 88.2
- methoxy: COCC(=O)N(C)CC1CC1; COCC(=O)[N]CC1CC1 + [CH3]; 89.5
- H: CC(=O)N(C)CC1CC1; CC(=O)[N]CC1CC1 + [CH3]; 88.7
- fluoro: CN(CC1CC1)C(=O)CF; [CH3] + O=C(CF)[N]CC1CC1; 89.5
- methoxycarbonyl: COC(=O)CC(=O)N(C)CC1CC1; COC(=O)CC(=O)[N]CC1CC1 + [CH3]; 89.2
- acetoxy: CC(=O)OCC(=O)N(C)CC1CC1; CC(=O)OCC(=O)[N]CC1CC1 + [CH3]; 88.2
- cyano: CN(CC1CC1)C(=O)CC#N; [CH3] + N#CCC(=O)[N]CC1CC1; 89.2
- chloro: CN(CC1CC1)C(=O)CCl; [CH3] + O=C(CCl)[N]CC1CC1; 89.0
- formyl: CN(CC1CC1)C(=O)CC=O; [CH3] + O=CCC(=O)[N]CC1CC1; 89.7
- nitro: CN(CC1CC1)C(=O)C[N+](=O)[O-]; [CH3] + O=C(C[N+](=O)[O-])[N]CC1CC1; 89.6
- acetamido: CC(=O)NCC(=O)N(C)CC1CC1; CC(=O)NCC(=O)[N]CC1CC1 + [CH3]; 90.7
- methyl: CCC(=O)N(C)CC1CC1; CCC(=O)[N]CC1CC1 + [CH3]; 88.5
- fluoromethyl: CN(CC1CC1)C(=O)CCF; [CH3] + O=C(CCF)[N]CC1CC1; 89.7
- hydroxymethyl: CN(CC1CC1)C(=O)CCO; [CH3] + O=C(CCO)[N]CC1CC1; 90.4
- acetyl: CC(=O)CC(=O)N(C)CC1CC1; CC(=O)CC(=O)[N]CC1CC1 + [CH3]; 91.0
- vinyl: C=CCC(=O)N(C)CC1CC1; C=CCC(=O)[N]CC1CC1 + [CH3]; 88.8
- carboxy: CN(CC1CC1)C(=O)CC(=O)O; [CH3] + O=C(O)CC(=O)[N]CC1CC1; 91.8
- mercapto: CN(CC1CC1)C(=O)CS; [CH3] + O=C(CS)[N]CC1CC1; 89.0
- trifluoromethyl: CN(CC1CC1)C(=O)CC(F)(F)F; [CH3] + O=C(CC(F)(F)F)[N]CC1CC1; 88.6
- ethyl: CCCC(=O)N(C)CC1CC1; CCCC(=O)[N]CC1CC1 + [CH3]; 88.7